**Conformers of CO[C@H]1C[C@@H](C)[C@H]1C(=O)N[C@H]1CC[C@@H]2CCC[C@H]2C1, computed (isolated molecules, atoms numbered as in the SMILES, hydrogens last, ±0.4 kJ/mol)**

conformer,shape,relative energy (kJ/mol)
1,C1-O2-C3-C4 70°; C5-C7-C8-O9 -80°; C7-C8-N10-C11 178°; C8-N10-C11-C12 81°; N10 on C11 equatorial; C15 on C14 equatorial; C17 on C18 equatorial; hydrogen bond N10-H···O2 1.93 Å,0.0
2,C1-O2-C3-C4 80°; C5-C7-C8-O9 -69°; C7-C8-N10-C11 -175°; C8-N10-C11-C12 74°; N10 on C11 equatorial; C15 on C14 equatorial; C17 on C18 equatorial; hydrogen bond N10-H···O2 1.93 Å,3.6
3,C1-O2-C3-C4 80°; C5-C7-C8-O9 -70°; C7-C8-N10-C11 -178°; C8-N10-C11-C12 153°; N10 on C11 equatorial; C15 on C14 equatorial; C17 on C18 equatorial; hydrogen bond N10-H···O2 1.94 Å,4.9
4,C1-O2-C3-C4 178°; C5-C7-C8-O9 37°; C7-C8-N10-C11 179°; C8-N10-C11-C12 155°; N10 on C11 equatorial; C15 on C14 equatorial; C17 on C18 equatorial,9.9
5,C1-O2-C3-C4 79°; C5-C7-C8-O9 -69°; C7-C8-N10-C11 -175°; C8-N10-C11-C12 -66°; N10 on C11 equatorial; C15 on C14 equatorial; C17 on C18 equatorial; hydrogen bond N10-H···O2 1.91 Å,10.7